Relaxed molecules: computed positions (Å); atoms in no particular order

atom x y z
O1 1.287 -1.494 -1.450
H2 1.678 0.118 1.314
C3 -0.002 -0.861 -1.385
O4 3.240 -1.346 -0.353
C5 2.116 -0.980 -0.511
H6 -2.263 1.880 1.732
Br7 1.856 1.804 -0.497
O8 -2.460 0.284 0.343
C9 -0.086 -0.289 0.028
H10 -0.322 -1.108 0.715
C11 -1.125 0.776 0.203
H12 -0.755 -1.614 -1.590
C13 1.364 0.082 0.278
H14 -0.046 -0.074 -2.138
H15 -1.037 1.643 -0.442
C16 -1.843 0.920 1.466
H17 -1.603 0.258 2.289

Bonds of each atom but hydrogen, with their lengths:
O1: C3 1.438, C5 1.354
C3: O1 1.438, C9 1.527, H12 1.084, H14 1.090
O4: C5 1.193
C5: O1 1.354, O4 1.193, C13 1.522
Br7: C13 1.951
O8: C11 1.430, C16 1.430
C9: C3 1.527, H10 1.095, C11 1.498, C13 1.517
C11: O8 1.430, C9 1.498, H15 1.084, C16 1.460
C13: H2 1.083, C5 1.522, Br7 1.951, C9 1.517
C16: H6 1.081, O8 1.430, C11 1.460, H17 1.083

Double bond: O4=C5

SMILES: O=C1OC[C@H]([C@@H]2CO2)[C@@H]1Br

Atoms in the order of the SMILES: O4, C5, O1, C3, C9, C11, C16, O8, C13, Br7

atom x y z
H1 1.358 4.364 -0.302
H2 0.995 -0.823 -1.884
H3 2.328 1.769 -1.262
C4 0.288 4.173 -0.393
C5 0.394 -0.188 -1.224
H6 -2.085 3.102 0.447
O7 0.621 -0.528 0.142
C8 -0.365 -4.076 0.191
H9 -0.225 4.792 0.345
H10 -0.329 -5.355 1.912
H11 -0.028 4.510 -1.381
C12 -1.560 2.465 -0.267
C13 -0.050 2.694 -0.187
C14 0.351 -1.807 0.530
C15 -0.139 -4.363 1.527
H16 0.518 -3.568 3.415
Si17 0.865 1.627 -1.422
H18 -1.940 2.707 -1.262
H19 0.494 2.023 -2.802
C20 -0.124 -2.799 -0.320
H21 -0.657 -0.348 -1.486
H22 -0.734 -4.845 -0.474
H23 -1.827 1.431 -0.046
H24 -0.309 -2.598 -1.363
C25 0.581 -2.088 1.878
H26 0.295 2.389 0.806
C27 0.337 -3.359 2.369
H28 0.951 -1.298 2.515

Bonds of each atom but hydrogen, with their lengths:
C4: H1 1.091, H9 1.091, H11 1.091, C13 1.531
C5: H2 1.095, O7 1.426, Si17 1.886, H21 1.095
O7: C5 1.426, C14 1.364
C8: C15 1.385, C20 1.396, H22 1.082
C12: H6 1.091, C13 1.529, H18 1.092, H23 1.091
C13: C4 1.531, C12 1.529, Si17 1.871, H26 1.095
C14: O7 1.364, C20 1.390, C25 1.396
C15: C8 1.385, H10 1.081, C27 1.394
Si17: H3 1.479, C5 1.886, C13 1.871, H19 1.483
C20: C8 1.396, C14 1.390, H24 1.078
C25: C14 1.396, C27 1.384, H28 1.080
C27: C15 1.394, H16 1.082, C25 1.384

Aromatic bonds: C8:C15, C8:C20, C14:C20, C14:C25, C15:C27, C25:C27

SMILES: CC(C)[SiH2]COc1ccccc1

Atoms in the order of the SMILES: C12, C13, C4, Si17, C5, O7, C14, C25, C27, C15, C8, C20

atom x y z
H1 -1.591 2.638 -3.101
H2 0.952 -2.582 0.579
H3 0.258 3.495 -1.793
C4 -0.965 -1.791 1.128
N5 -0.538 -1.527 2.499
H6 -0.142 -0.598 2.569
N7 1.936 -0.105 0.825
H8 1.825 1.645 -1.028
H9 0.741 2.111 0.263
H10 -1.452 -2.765 1.109
C11 0.928 -0.499 0.159
H12 -0.061 -2.112 -0.800
H13 -1.370 0.961 -2.348
C14 0.251 -1.838 0.207
C15 -1.056 1.991 -2.421
C16 -0.040 2.457 -1.700
H17 -1.329 -1.554 3.126
C18 0.774 1.666 -0.733
H19 -1.677 -1.057 0.737
O20 0.274 0.335 -0.673
H21 2.277 -0.870 1.398

Bonds of each atom but hydrogen, with their lengths:
C4: N5 1.460, H10 1.089, C14 1.526, H19 1.095
N5: C4 1.460, H6 1.012, H17 1.010
N7: C11 1.271, H21 1.015
C11: N7 1.271, C14 1.501, O20 1.347
C14: H2 1.088, C4 1.526, C11 1.501, H12 1.089
C15: H1 1.080, H13 1.079, C16 1.330
C16: H3 1.084, C15 1.330, C18 1.491
C18: H8 1.092, H9 1.091, C16 1.491, O20 1.423
O20: C11 1.347, C18 1.423

Double bonds: N7=C11, C15=C16

SMILES: C=CCOC(=N)CCN

Atoms in the order of the SMILES: C15, C16, C18, O20, C11, N7, C14, C4, N5

atom x y z
C1 1.680 2.912 -0.077
H2 -2.070 -2.664 0.573
O3 -1.280 -0.851 0.166
C4 0.767 -0.561 -1.007
O5 1.820 -1.136 -0.900
C6 -0.478 1.354 0.023
H7 -0.694 -2.219 1.609
H8 -0.414 -2.735 -0.067
C9 0.688 2.230 -0.028
H10 0.313 -0.365 -1.996
H11 0.487 -0.272 1.091
H12 -1.071 1.463 -0.886
H13 2.549 3.520 -0.121
C14 -1.093 -2.191 0.592
H15 -1.122 1.621 0.860
C16 -0.080 -0.108 0.170

Bonds of each atom but hydrogen, with their lengths:
C1: C9 1.205, H13 1.061
O3: C14 1.418, C16 1.411
C4: O5 1.205, H10 1.106, C16 1.519
O5: C4 1.205
C6: C9 1.459, H12 1.091, H15 1.089, C16 1.522
C9: C1 1.205, C6 1.459
C14: H2 1.086, O3 1.418, H7 1.093, H8 1.091
C16: O3 1.411, C4 1.519, C6 1.522, H11 1.094

Double bond: C4=O5
Triple bond: C1#C9

SMILES: C#CC[C@H](C=O)OC

Atoms in the order of the SMILES: C1, C9, C6, C16, C4, O5, O3, C14

atom x y z
O1 1.059 0.534 1.183
C2 -1.084 0.253 0.233
H3 1.098 -2.909 -1.943
H4 -1.722 0.540 -0.604
C5 0.532 3.131 -1.067
C6 0.736 -2.496 -1.012
H7 -2.309 -2.947 0.711
H8 0.986 2.661 -1.929
H9 -0.307 2.890 0.843
F10 -3.267 -1.544 -0.358
H11 2.948 0.477 1.893
C12 -2.352 -1.860 0.644
H13 2.599 1.902 0.890
H14 2.826 0.313 0.127
C15 -0.994 -1.273 0.320
H16 1.363 -2.610 -0.137
C17 -0.437 -1.868 -0.939
H18 0.404 4.204 -1.095
H19 0.751 0.548 -0.852
H20 -2.741 -1.448 1.576
H21 -1.546 0.639 1.145
C22 0.271 0.917 0.063
C23 0.141 2.408 -0.020
H24 -0.333 -1.531 1.152
C25 2.428 0.829 1.006
H26 -1.046 -1.758 -1.831

Bonds of each atom but hydrogen, with their lengths:
O1: C22 1.422, C25 1.412
C2: H4 1.091, C15 1.531, H21 1.093, C22 1.518
C5: H8 1.082, H18 1.081, C23 1.331
C6: H3 1.081, H16 1.082, C17 1.333
F10: C12 1.393
C12: H7 1.090, F10 1.393, C15 1.514, H20 1.091
C15: C2 1.531, C12 1.514, C17 1.500, H24 1.093
C17: C6 1.333, C15 1.500, H26 1.086
C22: O1 1.422, C2 1.518, H19 1.097, C23 1.499
C23: C5 1.331, H9 1.085, C22 1.499
C25: O1 1.412, H11 1.087, H13 1.093, H14 1.094

Double bonds: C5=C23, C6=C17

SMILES: C=C[C@H](CF)C[C@@H](C=C)OC

Atoms in the order of the SMILES: C6, C17, C15, C12, F10, C2, C22, C23, C5, O1, C25

atom x y z
C1 1.636 -0.199 -3.456
H2 -1.052 3.712 -3.643
H3 0.782 -2.923 0.744
Cl4 -1.072 -1.100 6.685
H5 0.847 -0.845 -3.821
H6 2.192 1.364 -2.167
H7 0.850 -1.431 -1.043
C8 -0.452 2.359 -2.084
C9 -0.771 2.661 -3.538
C10 0.146 -1.645 2.359
C11 0.058 0.932 -1.894
C12 0.108 -0.372 2.941
O13 -1.785 1.812 -4.056
H14 0.103 2.483 -4.162
C15 0.517 -1.896 0.969
C16 -0.603 -1.310 5.031
H17 -0.289 0.783 4.711
C18 -0.560 -2.588 4.489
H19 0.299 3.069 -1.725
H20 -0.819 -3.442 5.098
H21 0.396 0.498 2.372
H22 -1.350 2.507 -1.477
H23 -2.611 2.029 -3.618
C24 0.542 -1.051 -0.077
S25 0.136 0.644 -0.092
C26 -0.182 -2.744 3.165
C27 -0.265 -0.201 4.269
H28 -0.147 -3.738 2.738
H29 -0.668 0.235 -2.313
C30 1.395 0.720 -2.522
H31 2.620 -0.319 -3.885

Bonds of each atom but hydrogen, with their lengths:
C1: H5 1.083, C30 1.332, H31 1.080
Cl4: C16 1.732
C8: C9 1.519, C11 1.527, H19 1.094, H22 1.094
C9: H2 1.093, C8 1.519, O13 1.420, H14 1.089
C10: C12 1.400, C15 1.460, C26 1.402
C11: C8 1.527, S25 1.827, H29 1.090, C30 1.492
C12: C10 1.400, H21 1.079, C27 1.390
O13: C9 1.420, H23 0.960
C15: H3 1.084, C10 1.460, C24 1.345
C16: Cl4 1.732, C18 1.389, C27 1.387
C18: C16 1.389, H20 1.080, C26 1.386
C24: H7 1.083, C15 1.345, S25 1.743
S25: C11 1.827, C24 1.743
C26: C10 1.402, C18 1.386, H28 1.082
C27: C12 1.390, C16 1.387, H17 1.079
C30: C1 1.332, H6 1.084, C11 1.492

Double bonds: C1=C30, C15=C24
Aromatic bonds: C10:C12, C10:C26, C12:C27, C16:C18, C16:C27, C18:C26

SMILES: C=C[C@H](CCO)S/C=C\c1ccc(Cl)cc1

Atoms in the order of the SMILES: C1, C30, C11, C8, C9, O13, S25, C24, C15, C10, C26, C18, C16, Cl4, C27, C12

atom x y z
O1 2.274 0.149 -0.252
C2 0.338 2.098 0.339
H3 -1.708 -3.566 -1.195
O4 1.531 2.513 0.987
H5 0.796 -2.160 0.909
N6 -0.891 2.742 2.338
N7 -0.401 -1.998 -0.779
C8 1.166 -0.271 0.028
H9 -0.846 -3.702 0.342
H10 -0.022 3.018 2.779
H11 -1.269 -1.750 -2.660
H12 0.000 -4.051 -1.181
H13 0.415 2.292 -0.737
H14 -1.714 2.683 0.424
H15 -0.872 0.311 0.099
C16 -0.315 -1.574 -2.167
C17 0.860 -1.752 -0.104
H18 -1.620 3.327 2.724
H19 0.470 -2.113 -2.718
C20 -0.774 2.961 0.900
H21 -0.094 -0.507 -2.221
H22 -0.035 0.420 1.626
H23 -0.553 4.000 0.631
C24 -0.751 -3.405 -0.702
H25 2.228 1.944 0.645
C26 0.071 0.617 0.555
H27 1.716 -2.223 -0.609

Bonds of each atom but hydrogen, with their lengths:
O1: C8 1.218
C2: O4 1.420, H13 1.096, C20 1.515, C26 1.520
O4: C2 1.420, H25 0.963
N6: H10 1.013, H18 1.011, C20 1.459
N7: C16 1.454, C17 1.451, C24 1.452
C8: O1 1.218, C17 1.518, C26 1.505
C16: N7 1.454, H11 1.088, H19 1.100, H21 1.091
C17: H5 1.094, N7 1.451, C8 1.518, H27 1.100
C20: C2 1.515, N6 1.459, H14 1.090, H23 1.096
C24: H3 1.088, N7 1.452, H9 1.090, H12 1.100
C26: C2 1.520, C8 1.505, H15 1.091, H22 1.094

Double bond: O1=C8

SMILES: CN(C)CC(=O)C[C@H](O)CN

Atoms in the order of the SMILES: C16, N7, C24, C17, C8, O1, C26, C2, O4, C20, N6

atom x y z
C1 -0.547 -0.094 0.460
H2 0.719 -1.724 0.899
H3 -0.640 -0.851 2.984
H4 0.999 -1.433 3.221
C5 0.406 -0.646 2.753
H6 1.496 -0.984 -1.177
C7 -1.520 0.459 -1.754
C8 -0.454 -0.077 -1.029
C9 0.657 -0.569 -1.715
H10 1.519 -0.169 0.959
C11 -1.485 0.503 -3.138
C12 0.603 -0.692 1.244
C13 -0.367 0.006 -3.801
H14 1.900 0.809 3.281
H15 -2.306 0.916 -3.705
O16 -1.538 0.346 1.013
H17 -2.373 0.840 -1.213
O18 0.248 1.802 2.713
H19 1.563 -0.909 -3.641
H20 -0.658 1.574 2.482
C21 0.819 0.682 3.365
C22 0.706 -0.531 -3.103
H23 0.568 0.684 4.430
Cl24 -0.313 0.060 -5.527

Bonds of each atom but hydrogen, with their lengths:
C1: C8 1.492, C12 1.515, O16 1.217
C5: H3 1.091, H4 1.091, C12 1.522, C21 1.519
C7: C8 1.396, C11 1.385, H17 1.080
C8: C1 1.492, C7 1.396, C9 1.395
C9: H6 1.080, C8 1.395, C22 1.389
C11: C7 1.385, C13 1.392, H15 1.080
C12: C1 1.515, H2 1.094, C5 1.522, H10 1.093
C13: C11 1.392, C22 1.388, Cl24 1.728
O16: C1 1.217
O18: H20 0.962, C21 1.416
C21: C5 1.519, H14 1.092, O18 1.416, H23 1.094
C22: C9 1.389, C13 1.388, H19 1.080
Cl24: C13 1.728

Double bond: C1=O16
Aromatic bonds: C7:C8, C7:C11, C8:C9, C9:C22, C11:C13, C13:C22

SMILES: O=C(CCCO)c1ccc(Cl)cc1

Atoms in the order of the SMILES: O16, C1, C12, C5, C21, O18, C8, C9, C22, C13, Cl24, C11, C7